Conformers, calculated (gas phase, atoms numbered as in the SMILES, hydrogens last, ±0.1 kcal/mol):

**CC(=O)O[C@@H]1CN(C=O)CCO1**

conformer: shape | relative energy (kcal/mol)
1: C1-C2-O4-C5 170°; C2-O4-C5-C6 -76°; C6-N7-C8-O9 9° | 0.00
2: C1-C2-O4-C5 -178°; C2-O4-C5-C6 -79°; C6-N7-C8-O9 -168° | 0.04
3: C1-C2-O4-C5 -175°; C2-O4-C5-C6 -159°; C6-N7-C8-O9 178° | 1.45
4: C1-C2-O4-C5 -177°; C2-O4-C5-C6 -82°; C6-N7-C8-O9 177° | 2.05

**CC(=O)O[C@@H]1CN(CN)CCO1**

1: C1-C2-O4-C5 -176°; C2-O4-C5-C6 -157°; C6-N7-C8-N9 168°; N7-C8-N9-H21 -50°; O4 on C5 equatorial; C8 on N7 equatorial | 0.00
2: C1-C2-O4-C5 -177°; C2-O4-C5-C6 -84°; C6-N7-C8-N9 69°; N7-C8-N9-H21 49°; O4 on C5 equatorial; C8 on N7 equatorial | 0.70
3: C1-C2-O4-C5 -177°; C2-O4-C5-C6 -86°; C6-N7-C8-N9 169°; N7-C8-N9-H21 71°; O4 on C5 equatorial; C8 on N7 equatorial | 0.84
4: C1-C2-O4-C5 -177°; C2-O4-C5-C6 -89°; C6-N7-C8-N9 65°; N7-C8-N9-H21 70°; O4 on C5 equatorial; C8 on N7 equatorial | 1.45
5: C1-C2-O4-C5 -174°; C2-O4-C5-C6 -159°; C6-N7-C8-N9 -72°; N7-C8-N9-H21 74°; O4 on C5 equatorial; C8 on N7 axial | 3.52

**CC(=O)O[C@@H]1CN(Cc2ccccc2)CCO1**

1: C1-C2-O4-C5 -175°; C2-O4-C5-C6 -158°; C6-N7-C8-C9 65°; N7-C8-C9-C10 -121°; O4 on C5 equatorial; C8 on N7 equatorial | 0.00
2: C1-C2-O4-C5 -176°; C2-O4-C5-C6 -85°; C6-N7-C8-C9 172°; N7-C8-C9-C10 122°; O4 on C5 equatorial; C8 on N7 equatorial | 0.73
3: C1-C2-O4-C5 -176°; C2-O4-C5-C6 -88°; C6-N7-C8-C9 66°; N7-C8-C9-C10 44°; O4 on C5 equatorial; C8 on N7 equatorial | 0.98
4: C1-C2-O4-C5 -178°; C2-O4-C5-C6 -89°; C6-N7-C8-C9 65°; N7-C8-C9-C10 58°; O4 on C5 equatorial; C8 on N7 equatorial | 1.04
5: C1-C2-O4-C5 -176°; C2-O4-C5-C6 -158°; C6-N7-C8-C9 -63°; N7-C8-C9-C10 89°; O4 on C5 equatorial; C8 on N7 equatorial | 1.16

**CC(=O)O[C@@H]1CN(Cl)CCO1**

1: C1-C2-O4-C5 -176°; C2-O4-C5-C6 -157°; O4 on C5 equatorial; Cl8 on N7 axial | 0.00
2: C1-C2-O4-C5 -177°; C2-O4-C5-C6 -86°; O4 on C5 equatorial; Cl8 on N7 axial | 1.16
3: C1-C2-O4-C5 175°; C2-O4-C5-C6 61°; O4 on C5 equatorial; Cl8 on N7 axial | 3.24
4: C1-C2-O4-C5 179°; C2-O4-C5-C6 -78° | 3.88
5: C1-C2-O4-C5 5°; C2-O4-C5-C6 -166°; O4 on C5 equatorial; Cl8 on N7 axial | 4.97